Bonds broken and formed (computed, gas phase, 298.15 K, bond dissociation enthalpies in kJ/mol, from a machine-learned potential, ±2 kJ/mol)

N#CC(F)CCl + water (O) → N#CC(O)CCl + hydrogen fluoride (F): ΔH -15.6 kJ/mol
  broken: C-F in N#CC(F)CCl 417.6, O-H in water (O) 496.4
  formed: C-O in N#CC(O)CCl 359.3, F-H in hydrogen fluoride (F) 570.3

N#CC(N)CCCl + chlorine (ClCl) → NCl + N#CC(Cl)CCCl: ΔH 12.8 kJ/mol
  broken: N-C in N#CC(N)CCCl 330.3, Cl-Cl in chlorine (ClCl) 242.0
  formed: N-Cl in NCl 256.4, C-Cl in N#CC(Cl)CCCl 303.1

N#CC(N)CCN + hydrogen fluoride (F) → NCF + CC(N)C#N: ΔH 19.6 kJ/mol
  broken: C-C in N#CC(N)CCN 357.1, F-H in hydrogen fluoride (F) 570.3
  formed: C-F in NCF 475.2, C-H in CC(N)C#N 432.6

N#CC(O)CC1CO1 + hydrogen fluoride (F) → N#CC(O)CF + ethylene oxide (C1CO1): ΔH 80.1 kJ/mol
  broken: C-C in N#CC(O)CC1CO1 415.5, F-H in hydrogen fluoride (F) 570.3
  formed: C-F in N#CC(O)CF 470.9, C-H in ethylene oxide (C1CO1) 434.8